Bond strengths, computed (isolated molecules, 298.15 K, from a machine-learned potential, ±2 kJ/mol)

NNC#CC1CCCN1

bond	radicals formed	bond dissociation enthalpy (kJ/mol)
N-N	amino radical, [NH2] + [NH]C#CC1CCCN1	196.8
C-N	[NH]N + [C]#CC1CCCN1	406.8
C-C	[C]#CNN + [CH]1CCCN1	406.6
N-H	[NH]NC#CC1CCCN1 + hydrogen atom, [H]	343.2
N-H	N[N]C#CC1CCCN1 + hydrogen atom, [H]	306.4
C-H	NNC#C[C]1CCCN1 + hydrogen atom, [H]	322.8
C-H	NNC#CC1[CH]CCN1 + hydrogen atom, [H]	410.4
C-H	NNC#CC1C[CH]CN1 + hydrogen atom, [H]	406.6
C-H	NNC#CC1CC[CH]N1 + hydrogen atom, [H]	380.4
N-H	NNC#CC1CCC[N]1 + hydrogen atom, [H]	389.6

C=CC(OC(C)=O)C(N)=O

bond	radicals formed	bond dissociation enthalpy (kJ/mol)
C-C	vinyl radical, [CH]=C + CC(=O)O[CH]C(N)=O	388.9
C-O	C=C[CH]C(N)=O + CC([O])=O	291.6
C-O	C=CC([O])C(N)=O + acetyl radical, C[C]=O	406.5
C-C	C=CC(O[C]=O)C(N)=O + methyl radical, [CH3]	392.4
C-C	C=C[CH]OC(C)=O + N[C]=O	291.9
C-N	C=CC([C]=O)OC(C)=O + amino radical, [NH2]	416.5
C-H	[CH]=CC(OC(C)=O)C(N)=O + hydrogen atom, [H]	466.0
C-H	C=[C]C(OC(C)=O)C(N)=O + hydrogen atom, [H]	459.5
C-H	C=C[C](OC(C)=O)C(N)=O + hydrogen atom, [H]	344.2
C-H	[CH2]C(=O)OC(C=C)C(N)=O + hydrogen atom, [H]	412.5
N-H	C=CC(OC(C)=O)C([NH])=O + hydrogen atom, [H]	472.8

Clc1cccc2cc(Cc3ccccc3)[nH]c12

bond	radicals formed	bond dissociation enthalpy (kJ/mol)
C-Cl	chlorine atom, [Cl] + [c]1cccc2cc(Cc3ccccc3)[nH]c12	413.5
C-C	Clc1cccc2c[c][nH]c12 + benzyl radical, [CH2]c1ccccc1	417.1
C-C	[CH2]c1cc2cccc(Cl)c2[nH]1 + phenyl radical, [c]1ccccc1	370.7
C-H	Clc1[c]ccc2cc(Cc3ccccc3)[nH]c12 + hydrogen atom, [H]	479.8
C-H	Clc1c[c]cc2cc(Cc3ccccc3)[nH]c12 + hydrogen atom, [H]	473.3
C-H	Clc1cc[c]c2cc(Cc3ccccc3)[nH]c12 + hydrogen atom, [H]	475.2
C-H	Clc1cccc2[c]c(Cc3ccccc3)[nH]c12 + hydrogen atom, [H]	501.7
C-H	Clc1cccc2cc([CH]c3ccccc3)[nH]c12 + hydrogen atom, [H]	335.6
C-H	Clc1cccc2cc(Cc3[c]cccc3)[nH]c12 + hydrogen atom, [H]	473.1
C-H	Clc1cccc2cc(Cc3c[c]ccc3)[nH]c12 + hydrogen atom, [H]	471.1
C-H	Clc1cccc2cc(Cc3cc[c]cc3)[nH]c12 + hydrogen atom, [H]	472.5
N-H	Clc1cccc2c1[N]C(Cc1ccccc1)=C2 + hydrogen atom, [H]	391.9